# Geometry, computed (isolated molecules, Å, at the energy minimum)

## C#C[C@]1(Br)CSC[C@@]1(Br)O[C@H](N)OC(F)(F)F, C8H8Br2F3NO2S

25
C8H8Br2F3NO2S
Br 1.180 2.380 -1.365
C 2.220 -0.752 -3.155
H 3.547 -0.278 -0.023
C 1.775 0.557 -0.892
C 0.721 0.714 1.330
C -2.791 0.090 1.918
F -3.028 1.177 2.630
H -2.377 -1.640 -1.583
F -3.947 -0.505 1.656
C 3.026 0.677 -0.027
H 3.682 1.455 -0.406
O -2.118 0.467 0.814
H -2.834 -0.058 -1.587
C -1.662 -0.574 -0.052
C 0.682 -0.050 0.012
H -1.404 -1.461 0.526
C 1.998 -0.160 -2.131
O -0.512 -0.059 -0.680
H 2.409 -1.278 -4.059
Br 1.238 -1.931 0.389
H 0.316 0.127 2.148
S 2.467 1.092 1.655
N -2.661 -0.864 -1.001
H 0.150 1.631 1.212
F -2.078 -0.758 2.673

Rotational constants (GHz): 0.366, 0.206, 0.183

## C#C[C@]1(Br)CSC[C@@]1(Br)O[C@@H](N)OC(F)(F)F, C8H8Br2F3NO2S

25
C8H8Br2F3NO2S
H 3.585 3.024 2.253
F -1.589 -2.318 1.663
C 2.443 1.313 1.304
O -0.305 -0.575 -0.153
C 0.282 0.590 0.321
H 3.443 -0.076 -0.651
H -1.075 -0.730 -2.516
H -2.626 -0.204 -2.316
S 1.721 1.139 -1.850
C 3.053 2.223 1.802
O -2.128 -1.861 -0.459
H -2.228 0.145 0.015
Br -0.679 1.265 1.895
N -1.683 -0.142 -1.961
C 1.743 0.211 0.664
H 2.035 -1.114 -1.008
F -3.121 -3.426 0.641
C 0.410 1.700 -0.713
C 2.360 -0.126 -0.696
F -3.476 -1.389 1.250
C -1.632 -0.527 -0.602
C -2.561 -2.236 0.763
H 0.707 2.621 -0.219
Br 1.833 -1.341 1.838
H -0.514 1.834 -1.265

Rotational constants (GHz): 0.377, 0.224, 0.206

## O=CN(C[SiH3])Cc1ccccc1, C9H13NOSi

25
C9H13NOSi
H 1.535 -0.585 -1.855
C 0.219 0.747 -0.822
H 2.362 0.599 -0.844
H -1.895 -0.905 0.688
O 2.647 -1.635 2.107
C 2.552 -0.898 1.143
C 0.615 -2.077 0.303
H 3.242 -0.062 0.960
Si -0.857 -1.655 1.422
C 1.493 -0.058 -0.898
C -0.758 0.631 -1.805
C -0.007 1.590 0.266
H -1.362 2.950 1.218
H -0.589 -0.024 -2.651
C -1.950 1.342 -1.704
H -3.097 2.726 -0.532
C -1.195 2.302 0.370
H 0.745 1.677 1.041
N 1.607 -1.015 0.182
H 0.276 -2.345 -0.699
C -2.171 2.176 -0.615
H -0.385 -0.854 2.565
H -1.442 -2.924 1.901
H -2.705 1.240 -2.471
H 1.119 -2.945 0.730

Rotational constants (GHz): 1.397, 0.552, 0.502

## C#CCCOC(=O)Cc1ccc(N)cc1, C12H13NO2

28
C12H13NO2
H 0.693 -2.305 -0.613
H -0.528 -1.564 -3.310
C -1.151 1.641 1.023
O -1.745 0.138 -2.133
H 2.072 1.677 0.024
O 0.484 -0.183 -2.144
C -0.962 1.451 2.384
C -0.289 1.886 -1.333
C -0.067 1.732 0.152
C -0.275 -4.953 -2.150
H -1.818 1.380 3.044
H 2.419 1.346 2.437
C 1.215 1.620 0.683
C -0.081 -2.412 -1.374
H -0.356 -5.965 -2.462
H 1.411 1.399 4.626
C 1.414 1.431 2.044
C -0.193 -3.811 -1.777
H -1.023 -2.074 -0.942
H -0.232 1.420 4.862
C 0.266 -1.535 -2.569
H -1.125 2.552 -1.533
H 0.608 2.276 -1.811
H 1.204 -1.847 -3.018
C 0.326 1.346 2.913
C -0.629 0.542 -1.925
H -2.157 1.715 0.630
N 0.518 1.098 4.274

Rotational constants (GHz): 0.906, 0.314, 0.267

## COC(=O)c1ccnnc1Nc1cnsc1, C9H8N4O2S

24
C9H8N4O2S
H 1.641 2.249 -2.583
N 0.180 0.395 -1.196
C 0.970 1.616 -3.149
C -1.162 -1.509 1.592
C 1.456 0.874 3.750
H -1.096 -1.626 2.663
H -1.300 -0.813 -3.438
C -2.028 -2.294 0.834
H 1.313 0.577 4.782
C -0.541 -0.496 -0.469
H 0.810 0.968 -0.653
O 1.272 1.127 1.164
H 1.219 1.925 3.613
H 2.478 0.691 3.432
H -2.662 -3.042 1.287
C 0.559 0.291 1.680
N -2.132 -2.178 -0.484
N 0.893 1.768 -4.452
S -0.193 0.689 -5.049
N -1.396 -1.288 -1.134
C 0.145 0.608 -2.573
C -0.386 -0.577 0.943
O 0.549 0.059 2.992
C -0.589 -0.016 -3.552

Rotational constants (GHz): 0.895, 0.272, 0.209

## CC=[N+]=[N-], C2H4N2

8
C2H4N2
H 0.761 1.468 0.621
H 1.309 -1.046 -0.149
N -1.145 -1.147 -1.977
N -0.417 -0.841 -1.152
C 0.395 -0.480 -0.210
C 0.038 0.656 0.697
H -0.940 1.054 0.434
H -0.001 0.336 1.738

Rotational constants (GHz): 37.527, 4.988, 4.526